## Vibrations (computed, gas phase, harmonic)

### C[Si](C)(C)[C@@H](N[SiH3])C(=O)O, C5H15NO2Si2

Vibrational wavenumbers, cm⁻¹: 25, 40, 65, 98, 111, 122, 144, 154, 170, 174, 183, 196, 220, 245, 267, 296, 447, 494, 553, 616, 638, 664, 684, 700, 706, 708, 720, 749, 769, 824, 864, 871, 876, 891, 931, 945, 975, 1001, 1127, 1129, 1170, 1272, 1287, 1292, 1298, 1365, 1450, 1456, 1458, 1462, 1468, 1471, 1479, 1798, 2213, 2249, 2268, 3029, 3031, 3031, 3052, 3110, 3111, 3113, 3118, 3121, 3125, 3574, 3767
Zero-point energy: 123.0 kcal/mol
Entropy at 298.15 K (vibrations below 60 cm^-1 counted as 60): 517.5 J/(mol K)
Rotational constants (GHz): 1.091, 0.748, 0.565

### C[Si](C)(C)[C@@H](Nc1ccc(C#N)cc1)C(=O)O, C12H16N2O2Si

Vibrational wavenumbers, cm⁻¹: 27, 33, 45, 60, 76, 95, 109, 131, 149, 163, 171, 174, 182, 189, 214, 235, 246, 287, 292, 339, 412, 447, 460, 517, 544, 552, 559, 585, 630, 647, 664, 685, 692, 706, 709, 731, 736, 752, 779, 824, 832, 841, 859, 872, 875, 893, 936, 962, 977, 1030, 1124, 1137, 1150, 1183, 1201, 1232, 1282, 1292, 1294, 1301, 1305, 1333, 1344, 1389, 1446, 1457, 1458, 1462, 1468, 1472, 1479, 1527, 1555, 1626, 1662, 1806, 2276, 3026, 3031, 3032, 3068, 3109, 3112, 3114, 3115, 3121, 3122, 3178, 3198, 3208, 3213, 3590, 3761
Zero-point energy: 163.2 kcal/mol
Entropy at 298.15 K (vibrations below 60 cm^-1 counted as 60): 596.8 J/(mol K)
Rotational constants (GHz): 0.955, 0.199, 0.186

### C[Si](C)(C)[C@@H](Nc1ccc(F)cc1)C(=O)O, C11H16FNO2Si

Vibrational wavenumbers, cm⁻¹: 22, 32, 51, 72, 100, 112, 138, 153, 158, 162, 172, 178, 199, 221, 238, 285, 300, 327, 378, 419, 425, 493, 517, 562, 600, 611, 643, 657, 685, 696, 707, 714, 722, 749, 768, 772, 788, 814, 834, 847, 861, 870, 874, 891, 924, 943, 962, 1029, 1105, 1120, 1157, 1181, 1228, 1263, 1278, 1294, 1296, 1302, 1307, 1328, 1331, 1392, 1428, 1456, 1457, 1461, 1468, 1472, 1477, 1519, 1554, 1654, 1666, 1820, 3019, 3025, 3028, 3032, 3102, 3110, 3112, 3114, 3116, 3130, 3173, 3200, 3216, 3219, 3576, 3618
Zero-point energy: 159.4 kcal/mol
Entropy at 298.15 K (vibrations below 60 cm^-1 counted as 60): 569.3 J/(mol K)
Rotational constants (GHz): 0.937, 0.237, 0.215

### C[Si](C)(C)N[C@@H](C(=O)O)C(F)F, C6H13F2NO2Si

Vibrational wavenumbers, cm⁻¹: 22, 45, 70, 82, 100, 141, 150, 156, 169, 174, 195, 205, 224, 256, 310, 352, 383, 476, 516, 572, 601, 626, 676, 698, 702, 716, 719, 769, 776, 838, 846, 866, 869, 910, 938, 962, 1101, 1144, 1194, 1238, 1277, 1296, 1297, 1301, 1309, 1394, 1408, 1426, 1447, 1456, 1456, 1460, 1470, 1471, 1476, 1841, 3027, 3028, 3031, 3059, 3106, 3110, 3112, 3115, 3118, 3120, 3147, 3527, 3549
Zero-point energy: 122.4 kcal/mol
Entropy at 298.15 K (vibrations below 60 cm^-1 counted as 60): 519.2 J/(mol K)
Rotational constants (GHz): 1.018, 0.581, 0.461